# Deprotonation enthalpies, calculated (isolated molecules, 298.15 K, from a machine-learned potential, ±0.02 eV)

## CC(=O)NCC(C)S

| ion formed | atom | deprotonation enthalpy (eV) |
| --- | --- | --- |
| CC(=O)NCC(C)[S-] | S | 14.760 |
| CC(=O)[N-]CC(C)S | N | 15.427 |
| [CH2-]C(=O)NCC(C)S | C | 16.080 |

## CCNC(=O)CC#N

| ion formed | atom | deprotonation enthalpy (eV) |
| --- | --- | --- |
| CCNC(=O)[CH-]C#N | C | 14.964 |
| CC[N-]C(=O)CC#N | N | 15.123 |

## C#Cc1csc(C)n1

| ion formed | atom | deprotonation enthalpy (eV) |
| --- | --- | --- |
| [C-]#Cc1csc(C)n1 | C | 16.071 |